**Enthalpies of homolysis (calculated, isolated molecules, 298.15 K, ±0.4 kcal/mol)**

O=CCOC=O

bond,radicals formed,enthalpy of homolysis (kcal/mol)
C-C,[CH]=O + [CH2]OC=O,80.6
C-O,[CH2]C=O + [O]C=O,82.0
C-O,[O]CC=O + [CH]=O,99.4
C-H,O=[C]COC=O + [H],89.6
C-H,O=C[CH]OC=O + [H],89.6
C-H,O=[C]OCC=O + [H],100.5

N#Cc1nc(O)cs1

bond,radicals formed,enthalpy of homolysis (kcal/mol)
C-C,[C]#N + Oc1cs[c]n1,128.9
C-O,N#Cc1n[c]cs1 + [OH],116.2
O-H,N#Cc1nc([O])cs1 + [H],88.6
C-H,N#Cc1nc(O)[c]s1 + [H],120.8

Oc1coc(F)n1

bond,radicals formed,enthalpy of homolysis (kcal/mol)
C-O,[OH] + Fc1n[c]co1,118.5
C-F,Oc1co[c]n1 + [F],131.5
O-H,[O]c1coc(F)n1 + [H],81.8
C-H,Oc1[c]oc(F)n1 + [H],122.3